Geometry of CC(=O)O[SiH2]OCC(=O)O, C4H8O5Si (calculated, isolated molecules, Å, at the energy minimum)

Rotational constants (GHz): 2.759, 0.574, 0.512

18
CC(=O)O[SiH2]OCC(=O)O C4H8O5Si
C -0.5495 -0.1643 -3.5090
C -0.4084 0.0471 -2.0350
O -1.2408 -0.2406 -1.2073
O 0.7683 0.6011 -1.6971
Si 1.0411 0.9200 -0.0683
O 1.0785 -0.4802 0.7615
C 0.0771 -0.9089 1.6374
C 0.0533 -0.0572 2.8849
O 0.6568 0.9704 3.0311
O -0.7562 -0.5894 3.8163
H -0.4458 0.7894 -4.0221
H -1.5134 -0.6087 -3.7273
H 0.2536 -0.8113 -3.8557
H 2.3833 1.4956 -0.0778
H -0.0068 1.8285 0.4033
H -0.9127 -0.8688 1.1756
H 0.2749 -1.9404 1.9228
H -0.7534 0.0177 4.5666